Conformers (calculated, isolated molecules, atoms numbered as in the SMILES, hydrogens last, ±0.4 kJ/mol)

CO/C=C\[C@H]1C[C@H]1C(N)=O:

{"conformer": "1", "shape": "C1-O2-C3-C4 -170°; C3-C4-C5-C6 151°; C6-C7-C8-N9 -164°; C7-C8-N9-H20 -171°", "energy_above_the_lowest_kj_per_mol": 0.00}
{"conformer": "2", "shape": "C1-O2-C3-C4 169°; C3-C4-C5-C6 149°; C6-C7-C8-N9 -164°; C7-C8-N9-H20 -14°", "energy_above_the_lowest_kj_per_mol": 0.15}
{"conformer": "3", "shape": "C1-O2-C3-C4 165°; C3-C4-C5-C6 7°; C6-C7-C8-N9 15°; C7-C8-N9-H20 16°", "energy_above_the_lowest_kj_per_mol": 10.41}

CO/C=C\[C@H]1C[C@@H]1C(N)=O:

{"conformer": "1", "shape": "C1-O2-C3-C4 -174°; C3-C4-C5-C6 -115°; C6-C7-C8-N9 157°; C7-C8-N9-H20 16°", "energy_above_the_lowest_kj_per_mol": 0.00}
{"conformer": "2", "shape": "C1-O2-C3-C4 180°; C3-C4-C5-C6 32°; C6-C7-C8-N9 149°; C7-C8-N9-H20 -8°", "energy_above_the_lowest_kj_per_mol": 2.24}
{"conformer": "3", "shape": "C1-O2-C3-C4 0°; C3-C4-C5-C6 160°; C6-C7-C8-N9 149°; C7-C8-N9-H20 177°", "energy_above_the_lowest_kj_per_mol": 5.69}

FC(F)(F)Oc1ccc(Sc2ccccc2)cc1:

{"conformer": "1", "shape": "F1-C2-O5-C6 -59°; C2-O5-C6-C7 96°; C8-C9-S10-C11 37°; C9-S10-C11-C12 -134°", "energy_above_the_lowest_kj_per_mol": 0.00}
{"conformer": "2", "shape": "F1-C2-O5-C6 -58°; C2-O5-C6-C7 -6°; C8-C9-S10-C11 128°; C9-S10-C11-C12 -40°", "energy_above_the_lowest_kj_per_mol": 1.74}
{"conformer": "3", "shape": "F1-C2-O5-C6 -62°; C2-O5-C6-C7 4°; C8-C9-S10-C11 139°; C9-S10-C11-C12 -50°", "energy_above_the_lowest_kj_per_mol": 1.76}
{"conformer": "4", "shape": "F1-C2-O5-C6 65°; C2-O5-C6-C7 -9°; C8-C9-S10-C11 30°; C9-S10-C11-C12 62°", "energy_above_the_lowest_kj_per_mol": 2.08}
{"conformer": "5", "shape": "F1-C2-O5-C6 -44°; C2-O5-C6-C7 -50°; C8-C9-S10-C11 65°; C9-S10-C11-C12 -154°", "energy_above_the_lowest_kj_per_mol": 2.95}

N#CCC(=S)CN:

{"conformer": "1", "shape": "C2-C3-C4-S5 133°; C3-C4-C6-N7 -48°; C4-C6-N7-H12 155°", "energy_above_the_lowest_kj_per_mol": 0.00}
{"conformer": "2", "shape": "C2-C3-C4-S5 134°; C3-C4-C6-N7 -34°; C4-C6-N7-H12 100°", "energy_above_the_lowest_kj_per_mol": 1.64}
{"conformer": "3", "shape": "C2-C3-C4-S5 -141°; C3-C4-C6-N7 -90°; C4-C6-N7-H12 -55°", "energy_above_the_lowest_kj_per_mol": 3.99}
{"conformer": "4", "shape": "C2-C3-C4-S5 144°; C3-C4-C6-N7 -49°; C4-C6-N7-H12 -52°", "energy_above_the_lowest_kj_per_mol": 4.00}

CC[C@H]1C[C@H]1/N=C\c1cccc(C(C)(C)C)c1OC(F)(F)F:

{"conformer": "1", "shape": "C1-C2-C3-C4 -152°; C4-C5-N6-C7 -154°; N6-C7-C8-C9 -53°; C11-C12-C13-C14 -3°; C12-C17-O18-C19 115°", "energy_above_the_lowest_kj_per_mol": 0.00}
{"conformer": "2", "shape": "C1-C2-C3-C4 85°; C4-C5-N6-C7 -157°; N6-C7-C8-C9 -52°; C11-C12-C13-C14 -122°; C12-C17-O18-C19 114°", "energy_above_the_lowest_kj_per_mol": 2.51}
{"conformer": "3", "shape": "C1-C2-C3-C4 -152°; C4-C5-N6-C7 -136°; N6-C7-C8-C9 -123°; C11-C12-C13-C14 -68°; C12-C17-O18-C19 -97°", "energy_above_the_lowest_kj_per_mol": 2.92}
{"conformer": "4", "shape": "C1-C2-C3-C4 -151°; C4-C5-N6-C7 -149°; N6-C7-C8-C9 -73°; C11-C12-C13-C14 169°; C12-C17-O18-C19 -94°", "energy_above_the_lowest_kj_per_mol": 8.79}

CC[C@H]1C[C@@H]1/N=C\c1cccc(C(C)(C)C)c1OC(F)(F)F:

{"conformer": "1", "shape": "C1-C2-C3-C4 -22°; C4-C5-N6-C7 158°; N6-C7-C8-C9 -122°; C11-C12-C13-C14 0°; C12-C17-O18-C19 -108°", "energy_above_the_lowest_kj_per_mol": 0.00}
{"conformer": "2", "shape": "C1-C2-C3-C4 84°; C4-C5-N6-C7 158°; N6-C7-C8-C9 48°; C11-C12-C13-C14 169°; C12-C17-O18-C19 -96°", "energy_above_the_lowest_kj_per_mol": 1.90}
{"conformer": "3", "shape": "C1-C2-C3-C4 -35°; C4-C5-N6-C7 162°; N6-C7-C8-C9 47°; C11-C12-C13-C14 -68°; C12-C17-O18-C19 -97°", "energy_above_the_lowest_kj_per_mol": 6.61}